Calculated enthalpies of homolysis of O=C(O)CCCC(=O)O (isolated molecules, 298.15 K, ±0.5 kcal/mol)

bond	radicals formed	enthalpy of homolysis (kcal/mol)
O-H	[O]C(=O)CCCC(=O)O + [H]	110.0
C-O	O=[C]CCCC(=O)O + [OH]	109.7
C-H	O=C(O)C[CH]CC(=O)O + [H]	100.8
C-H	O=C(O)[CH]CCC(=O)O + [H]	94.6
C-C	O=[C]O + [CH2]CCC(=O)O	93.9
C-C	[CH2]C(=O)O + [CH2]CC(=O)O	86.9